Computed forces (±9 meV/Å), one bond to hydrogen stretched or pressed. Atoms in the order of the SMILES, hydrogens last

molecule,bond,relaxed length (Å),length (Å),"force on H, away from its neighbour (meV/Å)",energy above the relaxed shape (meV)
C#CCC(=O)[C@H](N)O,C6–H12,1.091,1.419,-4406,981